Bond dissociation enthalpies of CC(C)(C)C(N)C(=O)NCC(F)(F)F, computed (isolated molecules, 298.15 K, ±2 kJ/mol)

bond: radicals formed | bond dissociation enthalpy (kJ/mol)
C-C: methyl radical ([CH3]) + C[C](C)C(N)C(=O)NCC(F)(F)F | 356.3
C-C: tert-butyl radical (C[C](C)C) + N[CH]C(=O)NCC(F)(F)F | 308.9
C-N: CC(C)(C)[CH]C(=O)NCC(F)(F)F + amino radical ([NH2]) | 346.6
C-C: CC(C)(C)[CH]N + O=[C]NCC(F)(F)F | 350.9
C-N: CC(C)(C)C(N)[C]=O + [NH]CC(F)(F)F | 411.5
C-N: CC(C)(C)C(N)C([NH])=O + [CH2]C(F)(F)F | 413.5
C-C: [CH2]NC(=O)C(N)C(C)(C)C + F[C](F)F | 388.2
C-F: CC(C)(C)C(N)C(=O)NC[C](F)F + fluorine atom ([F]) | 535.1
C-H: [CH2]C(C)(C)C(N)C(=O)NCC(F)(F)F + hydrogen atom ([H]) | 427.8
C-H: CC(C)(C)[C](N)C(=O)NCC(F)(F)F + hydrogen atom ([H]) | 361.3
N-H: CC(C)(C)C([NH])C(=O)NCC(F)(F)F + hydrogen atom ([H]) | 418.1
N-H: CC(C)(C)C(N)C(=O)[N]CC(F)(F)F + hydrogen atom ([H]) | 464.5
C-H: CC(C)(C)C(N)C(=O)N[CH]C(F)(F)F + hydrogen atom ([H]) | 394.1